**Conformers, computed (gas phase, atoms numbered as in the SMILES, hydrogens last, machine-learned potential, ±0.1 kcal/mol)**

C[Si](C)(C)/C=C/C=C\CCl

conformer: shape | ΔE (kcal/mol)
1: C1-Si2-C5-C6 1°; C5-C6-C7-C8 179°; C7-C8-C9-Cl10 114° | 0.00
2: C1-Si2-C5-C6 120°; C5-C6-C7-C8 42°; C7-C8-C9-Cl10 -102° | 2.02
3: C1-Si2-C5-C6 122°; C5-C6-C7-C8 42°; C7-C8-C9-Cl10 134° | 2.56

C[Si](C)(C)/C=C\C=C\CCl

1: C1-Si2-C5-C6 180°; C5-C6-C7-C8 -179°; C7-C8-C9-Cl10 118° | 0.00
2: C1-Si2-C5-C6 61°; C5-C6-C7-C8 -180°; C7-C8-C9-Cl10 0° | 0.33
3: C1-Si2-C5-C6 89°; C5-C6-C7-C8 -50°; C7-C8-C9-Cl10 -119° | 3.10
4: C1-Si2-C5-C6 149°; C5-C6-C7-C8 42°; C7-C8-C9-Cl10 -121° | 3.54
5: C1-Si2-C5-C6 152°; C5-C6-C7-C8 47°; C7-C8-C9-Cl10 0° | 4.22

C[Si](C)(C)/C=C/C=C/F

1: C1-Si2-C5-C6 61°; C5-C6-C7-C8 180° | 0.00
2: C1-Si2-C5-C6 -58°; C5-C6-C7-C8 36° | 2.94

C[Si](C)(C)/C=C\C=C/F

1: C1-Si2-C5-C6 -180°; C5-C6-C7-C8 180° | 0.00
2: C1-Si2-C5-C6 140°; C5-C6-C7-C8 47° | 3.57

C[Si](C)(C)/C=C/C=C/O

1: C1-Si2-C5-C6 -179°; C5-C6-C7-C8 180°; C7-C8-O9-H23 0° | 0.00
2: C1-Si2-C5-C6 59°; C5-C6-C7-C8 180°; C7-C8-O9-H23 180° | 1.10
3: C1-Si2-C5-C6 118°; C5-C6-C7-C8 31°; C7-C8-O9-H23 3° | 1.96
4: C1-Si2-C5-C6 123°; C5-C6-C7-C8 -32°; C7-C8-O9-H23 172° | 3.00

C[Si](C)(C)/C=C\C=C\O

1: C1-Si2-C5-C6 61°; C5-C6-C7-C8 180°; C7-C8-O9-H23 0° | 0.00
2: C1-Si2-C5-C6 180°; C5-C6-C7-C8 180°; C7-C8-O9-H23 -180° | 0.97
3: C1-Si2-C5-C6 27°; C5-C6-C7-C8 44°; C7-C8-O9-H23 3° | 3.58